Acidities, computed (isolated molecules, 298.15 K, ±1.9 kJ/mol)

NCc1ncnn1CN:

ion formed: atom; deprotonation enthalpy (kJ/mol)
[NH-]Cc1ncnn1CN: N; 1563.5

NCc1ncon1:

[NH-]Cc1ncon1: N; 1621.3